Deprotonation enthalpies of O=CC1CCC(=O)C(Br)C1, calculated (isolated molecules, 298.15 K, ±2 kJ/mol):

ion formed,atom,deprotonation enthalpy (kJ/mol)
O=C[C-]1CCC(=O)C(Br)C1,C,1458
O=CC1CCC(=O)[C-](Br)C1,C,1470
O=CC1C[CH-]C(=O)C(Br)C1,C,1483